# Geometry of C[Si](C)(C)c1[nH]nc2c1[C@@H](C(N)=O)C[C@H](N(N)CN)C[C@H]2C=O, C14H26N6O2Si (computed, isolated molecules, Å, at the energy minimum)

Rotational constants (GHz): 0.449, 0.157, 0.140

49
C[Si](C)(C)c1[nH]nc2c1[C@@H](C(N)=O)C[C@H](N(N)CN)C[C@H]2C=O
C 0.482 3.104 -0.057
H 2.725 -3.652 -2.695
H -0.064 3.363 3.055
H 1.187 3.196 -0.899
H -1.389 3.063 -0.936
H 2.398 -2.694 -1.245
C 0.691 -2.233 -4.853
H -0.227 -4.601 -2.777
C 1.592 -0.545 0.697
H -1.896 -0.603 0.763
H 2.716 -0.629 2.349
C 0.107 -0.633 -2.392
N -0.493 0.145 3.953
C -0.792 2.337 -0.370
C 0.164 -0.774 0.181
H 1.038 -0.792 2.673
H -0.299 -2.017 -5.258
H 0.147 0.808 4.392
H -1.535 -3.415 -2.804
C -0.844 0.968 1.793
C -0.506 1.235 -1.343
O 2.494 -0.197 -0.043
H -1.035 -0.298 4.684
H -0.597 -3.665 -1.333
N -0.361 2.945 3.930
O 0.718 3.621 1.010
C -1.563 1.979 0.900
N -0.224 0.371 -3.247
H -2.383 2.745 3.225
N -1.416 0.913 3.156
H 0.119 -1.854 0.002
C -0.065 -0.087 -1.126
H 0.206 1.276 1.871
N -0.601 1.506 -2.646
H -1.703 2.918 1.430
H -2.011 2.022 4.780
N 1.798 -0.856 2.007
C -1.613 2.215 3.784
C -0.915 -0.450 1.217
H -0.441 3.676 4.620
C -0.534 -3.616 -2.421
Si 0.678 -2.313 -2.985
H -0.229 0.333 -4.250
H 3.092 -1.918 -2.653
C 2.381 -2.680 -2.334
H 1.387 -1.476 -5.218
H -2.552 1.601 0.637
H -0.842 -1.153 2.044
H 1.009 -3.191 -5.268